# Bond dissociation enthalpies (computed, isolated molecules, 298.15 K, ±0.5 kcal/mol)

## SC1CN(C2CC2)CCO1

| bond | radicals formed | bond dissociation enthalpy (kcal/mol) |
| --- | --- | --- |
| C-H | SC1CN(C2[CH]C2)CCO1 + hydrogen atom, [H] | 109.1 |
| C-H | SC1CN([C]2CC2)CCO1 + hydrogen atom, [H] | 99.2 |
| C-H | SC1CN(C2CC2)C[CH]O1 + hydrogen atom, [H] | 96.4 |
| C-H | SC1CN(C2CC2)[CH]CO1 + hydrogen atom, [H] | 94.3 |
| C-H | S[C]1CN(C2CC2)CCO1 + hydrogen atom, [H] | 93.7 |
| C-N | SC1C[N]CCO1 + [CH]1CC1 | 91.8 |
| C-H | SC1[CH]N(C2CC2)CCO1 + hydrogen atom, [H] | 91.1 |
| S-H | [S]C1CN(C2CC2)CCO1 + hydrogen atom, [H] | 86.9 |
| C-S | sulfanyl radical, [SH] + [CH]1CN(C2CC2)CCO1 | 73.2 |

## C#CCC(=C=O)CC(C)=O

| bond | radicals formed | bond dissociation enthalpy (kcal/mol) |
| --- | --- | --- |
| C-H | [C]#CCC(=C=O)CC(C)=O + hydrogen atom, [H] | 133.1 |
| C-C | [C]#C + [CH2]C(=C=O)CC(C)=O | 113.3 |
| C-H | C#CCC(=C=O)CC([CH2])=O + hydrogen atom, [H] | 96.5 |
| C-C | C#CC[C]=C=O + [CH2]C(C)=O | 86.0 |
| C-C | C#CCC(=C=O)C[C]=O + methyl radical, [CH3] | 84.6 |
| C-H | C#CCC(=C=O)[CH]C(C)=O + hydrogen atom, [H] | 82.5 |
| C-H | C#C[CH]C(=C=O)CC(C)=O + hydrogen atom, [H] | 80.0 |
| C-C | C#C[CH2] + CC(=O)C[C]=C=O | 78.7 |
| C-C | C#CCC([CH2])=C=O + acetyl radical, C[C]=O | 73.0 |

## O=[N+]([O-])N1CCC(Cc2ccccc2)CC1

| bond | radicals formed | bond dissociation enthalpy (kcal/mol) |
| --- | --- | --- |
| C-H | O=[N+]([O-])N1CCC(Cc2cc[c]cc2)CC1 + hydrogen atom, [H] | 111.1 |
| C-H | O=[N+]([O-])N1CCC(Cc2c[c]ccc2)CC1 + hydrogen atom, [H] | 111.0 |
| C-H | O=[N+]([O-])N1CCC(Cc2[c]cccc2)CC1 + hydrogen atom, [H] | 110.8 |
| C-C | [CH2]C1CCN([N+](=O)[O-])CC1 + phenyl radical, [c]1ccccc1 | 101.9 |
| C-H | O=[N+]([O-])N1C[CH]C(Cc2ccccc2)CC1 + hydrogen atom, [H] | 99.0 |
| C-H | O=[N+]([O-])N1CC[C](Cc2ccccc2)CC1 + hydrogen atom, [H] | 96.0 |
| C-H | O=[N+]([O-])N1[CH]CC(Cc2ccccc2)CC1 + hydrogen atom, [H] | 91.2 |
| C-H | O=[N+]([O-])N1CCC([CH]c2ccccc2)CC1 + hydrogen atom, [H] | 87.3 |
| C-C | O=[N+]([O-])N1CC[CH]CC1 + benzyl radical, [CH2]c1ccccc1 | 75.7 |
| N-N | O=[N+][O-] + c1ccc(CC2CC[N]CC2)cc1 | 47.2 |

## CS(=O)(=O)C1CC2NCCC2CN1

| bond | radicals formed | bond dissociation enthalpy (kcal/mol) |
| --- | --- | --- |
| C-H | [CH2]S(=O)(=O)C1CC2NCCC2CN1 + hydrogen atom, [H] | 105.8 |
| C-H | CS(=O)(=O)C1[CH]C2NCCC2CN1 + hydrogen atom, [H] | 98.8 |
| C-H | CS(=O)(=O)C1CC2NC[CH]C2CN1 + hydrogen atom, [H] | 98.3 |
| N-H | CS(=O)(=O)C1CC2NCCC2C[N]1 + hydrogen atom, [H] | 98.2 |
| C-H | CS(=O)(=O)C1CC2NCC[C]2CN1 + hydrogen atom, [H] | 97.8 |
| C-H | CS(=O)(=O)C1CC2NCCC2[CH]N1 + hydrogen atom, [H] | 97.2 |
| N-H | CS(=O)(=O)C1CC2[N]CCC2CN1 + hydrogen atom, [H] | 92.9 |
| C-H | CS(=O)(=O)C1CC2N[CH]CC2CN1 + hydrogen atom, [H] | 91.9 |
| C-H | CS(=O)(=O)C1C[C]2NCCC2CN1 + hydrogen atom, [H] | 91.1 |
| C-H | CS(=O)(=O)[C]1CC2NCCC2CN1 + hydrogen atom, [H] | 89.0 |
| C-S | C[S](=O)=O + [CH]1CC2NCCC2CN1 | 67.4 |
| C-S | methyl radical, [CH3] + O=[S](=O)C1CC2NCCC2CN1 | 66.0 |

## CN(C)c1ccc2nc(CN)[nH]c2c1

| bond | radicals formed | bond dissociation enthalpy (kcal/mol) |
| --- | --- | --- |
| C-H | CN(C)c1c[c]c2nc(CN)[nH]c2c1 + hydrogen atom, [H] | 113.9 |
| C-H | CN(C)c1[c]c2[nH]c(CN)nc2cc1 + hydrogen atom, [H] | 112.6 |
| C-H | CN(C)c1[c]cc2nc(CN)[nH]c2c1 + hydrogen atom, [H] | 111.4 |
| C-C | CN(C)c1ccc2n[c][nH]c2c1 + [CH2]N | 103.1 |
| N-H | CN(C)c1ccc2nc(C[NH])[nH]c2c1 + hydrogen atom, [H] | 99.9 |
| C-N | C[N]C + NCc1nc2cc[c]cc2[nH]1 | 93.6 |
| N-H | CN(C)c1ccc2c(c1)[N]C(CN)=N2 + hydrogen atom, [H] | 90.0 |
| C-H | [CH2]N(C)c1ccc2nc(CN)[nH]c2c1 + hydrogen atom, [H] | 89.9 |
| C-H | CN(C)c1ccc2nc([CH]N)[nH]c2c1 + hydrogen atom, [H] | 83.4 |
| C-N | [CH2]c1nc2ccc(N(C)C)cc2[nH]1 + amino radical, [NH2] | 74.3 |
| C-N | methyl radical, [CH3] + C[N]c1ccc2nc(CN)[nH]c2c1 | 67.2 |

## O=Cc1cccc(C(=O)CC(F)(F)F)c1

| bond | radicals formed | bond dissociation enthalpy (kcal/mol) |
| --- | --- | --- |
| C-F | O=Cc1cccc(C(=O)C[C](F)F)c1 + fluorine atom, [F] | 126.3 |
| C-H | O=Cc1[c]ccc(C(=O)CC(F)(F)F)c1 + hydrogen atom, [H] | 113.7 |
| C-H | O=Cc1c[c]cc(C(=O)CC(F)(F)F)c1 + hydrogen atom, [H] | 113.4 |
| C-H | O=Cc1[c]c(C(=O)CC(F)(F)F)ccc1 + hydrogen atom, [H] | 113.0 |
| C-H | O=Cc1cc[c]c(C(=O)CC(F)(F)F)c1 + hydrogen atom, [H] | 112.2 |
| C-C | formyl radical, [CH]=O + O=C(CC(F)(F)F)c1c[c]ccc1 | 98.8 |
| C-H | O=Cc1cccc(C(=O)[CH]C(F)(F)F)c1 + hydrogen atom, [H] | 98.4 |
| C-C | O=Cc1c[c]ccc1 + O=[C]CC(F)(F)F | 97.9 |
| C-H | O=[C]c1cccc(C(=O)CC(F)(F)F)c1 + hydrogen atom, [H] | 91.4 |
| C-C | [CH2]C(=O)c1cccc(C=O)c1 + F[C](F)F | 91.2 |
| C-C | O=[C]c1cccc(C=O)c1 + [CH2]C(F)(F)F | 83.7 |

## C#CCC(=O)C1CC1

| bond | radicals formed | bond dissociation enthalpy (kcal/mol) |
| --- | --- | --- |
| C-H | [C]#CCC(=O)C1CC1 + hydrogen atom, [H] | 133.6 |
| C-C | [C]#C + [CH2]C(=O)C1CC1 | 118.0 |
| C-H | C#CCC(=O)C1[CH]C1 + hydrogen atom, [H] | 109.5 |
| C-H | C#CCC(=O)[C]1CC1 + hydrogen atom, [H] | 105.6 |
| C-C | C#CC[C]=O + [CH]1CC1 | 96.9 |
| C-H | C#C[CH]C(=O)C1CC1 + hydrogen atom, [H] | 83.9 |
| C-C | C#C[CH2] + O=[C]C1CC1 | 72.2 |

## C#Cc1cc(C(C)C)n[nH]1

| bond | radicals formed | bond dissociation enthalpy (kcal/mol) |
| --- | --- | --- |
| C-C | [C]#C + CC(C)c1c[c][nH]n1 | 146.0 |
| C-H | [C]#Cc1cc(C(C)C)n[nH]1 + hydrogen atom, [H] | 127.8 |
| C-H | C#Cc1[c]c(C(C)C)n[nH]1 + hydrogen atom, [H] | 120.8 |
| C-C | C#Cc1c[c]n[nH]1 + isopropyl radical, C[CH]C | 107.4 |
| N-H | C#CC1=CC(C(C)C)=N[N]1 + hydrogen atom, [H] | 102.5 |
| C-H | C#Cc1cc(C([CH2])C)n[nH]1 + hydrogen atom, [H] | 101.9 |
| C-H | C#Cc1cc([C](C)C)n[nH]1 + hydrogen atom, [H] | 87.3 |
| C-C | C#Cc1cc([CH]C)n[nH]1 + methyl radical, [CH3] | 78.7 |